Calculated enthalpies of isomers (gas phase, 298.15 K)

C2H4BNO3 (±1.4 kJ/mol)

| isomer | enthalpy above the lowest of these (kJ/mol) |
| --- | --- |
| O=CCB[N+](=O)[O-] | 650 |
| O=C=NCB(O)O | 58 |
| N#CCOB(O)O | 0 |

C5H6N2O5 (±2 kJ/mol)

| isomer | enthalpy above the lowest of these (kJ/mol) |
| --- | --- |
| O=C(O)[C@@H]1CC(=O)N([N+](=O)[O-])C1 | 87 |
| NC(=O)[C@@H]1C[C@H]([N+](=O)[O-])C(=O)O1 | 26 |
| NC(=O)[C@@H]1C[C@@H]([N+](=O)[O-])OC1=O | 0 |

C12H13NO3 (±1.1 kJ/mol)

| isomer | enthalpy above the lowest of these (kJ/mol) |
| --- | --- |
| COC(=O)c1cccc(/C=C\CC(N)=O)c1 | 0 |
| COC(=O)c1cccc(/C=C/CC(N)=O)c1 | 0 |

C3H7NO2 (±0.7 kJ/mol)

| isomer | enthalpy above the lowest of these (kJ/mol) |
| --- | --- |
| C/C(CO)=N/O | 6 |
| C/C(CO)=N\O | 0 |